**Bond lengths and angles, calculated (isolated molecules, atoms numbered as in the SMILES, hydrogens last)**

CO[C@]1(C=O)C[C@@](F)([Si](C)(C)C)C[C@H](C(F)(F)F)[C@H]1Cl

bond,length (Å)
C1-O2,1.426
O2-C3,1.422
C3-C4,1.530
C4=O5,1.204
C3-C6,1.520
C6-C7,1.530
C7-F8,1.428
C7-Si9,1.912
Si9-C10,1.863
Si9-C11,1.870
Si9-C12,1.863
C7-C13,1.527
C13-C14,1.528
C14-C15,1.513
C15-F16,1.339
C15-F17,1.336
C15-F18,1.338
C14-C19,1.537
C19-Cl20,1.795
C19-C3,1.537

angle,value (degrees)
C1-O2-C3,115.4
O2-C3-C4,105.8
O2-C3-C6,115.0
O2-C3-C19,103.7
C4-C3-C6,112.0
C4-C3-C19,109.8
C6-C3-C19,110.0
C3-C4-O5,124.2
C3-C6-C7,113.8
C6-C7-F8,107.4
C6-C7-Si9,112.3
C6-C7-C13,111.9
F8-C7-Si9,103.9
F8-C7-C13,105.7

CO[C@]1(C=O)C[C@]23C[C@H](CN)[C@@H](O)S[C@@H]2CO[C@@]31C

bond,length (Å)
C1-O2,1.416
O2-C3,1.401
C3-C4,1.512
C4=O5,1.208
C3-C6,1.540
C6-C7,1.552
C7-C8,1.515
C8-C9,1.541
C9-C10,1.527
C10-N11,1.463
C9-C12,1.528
C12-O13,1.414
C12-S14,1.830
S14-C15,1.797
C15-C16,1.516
C16-O17,1.426
O17-C18,1.417
C18-C19,1.505
C18-C3,1.576
C15-C7,1.521
C18-C7,1.564

angle,value (degrees)
C1-O2-C3,112.4
O2-C3-C4,109.7
O2-C3-C6,119.0
O2-C3-C18,112.3
C4-C3-C6,113.6
C4-C3-C18,111.1
C6-C3-C18,89.7
C3-C4-O5,124.7
C3-C6-C7,90.6
C6-C7-C8,116.5
C6-C7-C15,115.0
C6-C7-C18,89.7
C8-C7-C15,110.7
C8-C7-C18,121.3